**Computed bonds broken and formed (gas phase, 298.15 K, bond dissociation enthalpies in kJ/mol, ±2 kJ/mol)**

O=C(CBr)CC1CC1 + CCl (chloromethane) → C (methane) + O=C(CC1CC1)C(Cl)Br; broken H-C in O=C(CBr)CC1CC1 382.6, C-Cl in CCl (chloromethane) 349.7; formed H-C in C (methane) 438.0, C-Cl in O=C(CC1CC1)C(Cl)Br 299.5; ΔH 732.3 - 737.5 = -5.2 kJ/mol